**Calculated vibrations (isolated molecules, harmonic)**

C[S@@](=O)C/C(=N\O)[C@H]1CO1, C5H9NO3S:

Frequencies (harmonic, cm-1): 44, 88, 92, 139, 186, 215, 222, 276, 315, 344, 387, 393, 439, 450, 577, 615, 696, 745, 826, 854, 895, 906, 952, 972, 990, 1016, 1102, 1106, 1163, 1174, 1179, 1232, 1269, 1328, 1334, 1371, 1447, 1458, 1460, 1474, 1543, 1694, 3043, 3066, 3117, 3139, 3151, 3159, 3171, 3222, 3841
Zero-point energy: 3.960 eV
Entropy at 298.15 K (vibrations below 60 cm^-1 counted as 60): 430.7 J/(mol K)
Rotational constants (GHz): 1.419, 0.961, 0.672

C[S@@](=O)C/C(=N\O)S(C)(=O)=O, C4H9NO4S2:

Frequencies (harmonic, cm-1): 26, 46, 111, 158, 175, 195, 208, 224, 257, 279, 317, 325, 344, 373, 396, 441, 505, 552, 578, 692, 714, 762, 771, 815, 908, 956, 971, 979, 986, 1033, 1080, 1108, 1179, 1244, 1284, 1347, 1357, 1361, 1441, 1445, 1450, 1457, 1471, 1578, 1633, 3050, 3053, 3070, 3117, 3158, 3165, 3176, 3200, 3222
Zero-point energy: 3.952 eV
Entropy at 298.15 K (vibrations below 60 cm^-1 counted as 60): 459.8 J/(mol K)
Rotational constants (GHz): 1.446, 0.610, 0.518